**Computed enthalpies of homolysis (isolated molecules, 298.15 K, ±0.5 kcal/mol)**

C#Cc1ccc2nc(N)[nH]c2c1:

bond: radicals formed; enthalpy of homolysis (kcal/mol)
C-C: [C]#C + Nc1nc2cc[c]cc2[nH]1; 140.7
C-N: C#Cc1ccc2n[c][nH]c2c1 + amino radical, [NH2]; 112.1
C-H: [C]#Cc1ccc2nc(N)[nH]c2c1 + hydrogen atom, [H]; 127.0
C-H: C#Cc1[c]cc2nc(N)[nH]c2c1 + hydrogen atom, [H]; 114.2
C-H: C#Cc1c[c]c2nc(N)[nH]c2c1 + hydrogen atom, [H]; 114.6
N-H: C#Cc1ccc2nc([NH])[nH]c2c1 + hydrogen atom, [H]; 87.0
N-H: C#Cc1ccc2c(c1)[N]C(N)=N2 + hydrogen atom, [H]; 86.9
C-H: C#Cc1[c]c2[nH]c(N)nc2cc1 + hydrogen atom, [H]; 114.6

CC(C)CNC(=O)CCN:

C-C: methyl radical, [CH3] + C[CH]CNC(=O)CCN; 89.9
C-C: isopropyl radical, C[CH]C + [CH2]NC(=O)CCN; 81.5
C-N: [CH2]C(C)C + [NH]C(=O)CCN; 97.7
C-N: CC(C)C[NH] + NCC[C]=O; 98.1
C-C: CC(C)CN[C]=O + [CH2]CN; 90.3
C-C: [CH2]C(=O)NCC(C)C + [CH2]N; 81.4
C-N: [CH2]CC(=O)NCC(C)C + amino radical, [NH2]; 88.4
C-H: [CH2]C(C)CNC(=O)CCN + hydrogen atom, [H]; 101.6
C-H: C[C](C)CNC(=O)CCN + hydrogen atom, [H]; 97.7
C-H: CC(C)[CH]NC(=O)CCN + hydrogen atom, [H]; 93.2
N-H: CC(C)C[N]C(=O)CCN + hydrogen atom, [H]; 108.4
C-H: CC(C)CNC(=O)[CH]CN + hydrogen atom, [H]; 95.9
C-H: CC(C)CNC(=O)C[CH]N + hydrogen atom, [H]; 92.3
N-H: CC(C)CNC(=O)CC[NH] + hydrogen atom, [H]; 100.2

C=CCOC=CC(C)=O:

C-C: vinyl radical, [CH]=C + [CH2]OC=CC(C)=O; 99.3
C-O: allyl radical, [CH2]C=C + CC(=O)C=C[O]; 51.4
C-O: C=CC[O] + [CH]=CC(C)=O; 102.7
C-C: [CH]=COCC=C + acetyl radical, C[C]=O; 99.1
C-C: C=CCOC=C[C]=O + methyl radical, [CH3]; 83.0
C-H: [CH]=CCOC=CC(C)=O + hydrogen atom, [H]; 112.2
C-H: C=[C]COC=CC(C)=O + hydrogen atom, [H]; 109.9
C-H: C=C[CH]OC=CC(C)=O + hydrogen atom, [H]; 83.6
C-H: C=CCO[C]=CC(C)=O + hydrogen atom, [H]; 110.1
C-H: C=CCOC=[C]C(C)=O + hydrogen atom, [H]; 112.2
C-H: [CH2]C(=O)C=COCC=C + hydrogen atom, [H]; 96.2

CC(=O)Oc1ncc(N)cn1:

C-C: methyl radical, [CH3] + Nc1cnc(O[C]=O)nc1; 93.4
C-O: acetyl radical, C[C]=O + Nc1cnc([O])nc1; 77.2
C-O: CC([O])=O + Nc1cn[c]nc1; 101.4
C-N: CC(=O)Oc1nc[c]cn1 + amino radical, [NH2]; 105.7
C-H: [CH2]C(=O)Oc1ncc(N)cn1 + hydrogen atom, [H]; 98.7
C-H: CC(=O)Oc1n[c]c(N)cn1 + hydrogen atom, [H]; 106.9
N-H: CC(=O)Oc1ncc([NH])cn1 + hydrogen atom, [H]; 92.2

C#CCCC(=O)C=CC(F)F:

C-C: [C]#C + [CH2]CC(=O)C=CC(F)F; 125.3
C-C: C#C[CH2] + [CH2]C(=O)C=CC(F)F; 72.8
C-C: C#CC[CH2] + O=[C]C=CC(F)F; 85.8
C-C: C#CCC[C]=O + [CH]=CC(F)F; 95.7
C-C: [CH]=CC(=O)CCC#C + F[CH]F; 103.6
C-F: C#CCCC(=O)C=C[CH]F + fluorine atom, [F]; 99.9
C-H: [C]#CCCC(=O)C=CC(F)F + hydrogen atom, [H]; 133.4
C-H: C#C[CH]CC(=O)C=CC(F)F + hydrogen atom, [H]; 89.8
C-H: C#CC[CH]C(=O)C=CC(F)F + hydrogen atom, [H]; 92.4
C-H: C#CCCC(=O)[C]=CC(F)F + hydrogen atom, [H]; 110.0
C-H: C#CCCC(=O)C=[C]C(F)F + hydrogen atom, [H]; 112.0
C-H: C#CCCC(=O)C=C[C](F)F + hydrogen atom, [H]; 84.6